Bonds broken and formed, calculated (gas phase, 298.15 K, bond dissociation enthalpies in kJ/mol, from a machine-learned potential, ±2 kJ/mol)

CC(=O)Oc1cnc(C#N)cn1 + hydrogen chloride (Cl) → CC(=O)Oc1cnc(C#N)c(Cl)n1 + hydrogen ([H][H]); broken C-H in CC(=O)Oc1cnc(C#N)cn1 458.6, Cl-H in hydrogen chloride (Cl) 431.1; formed C-Cl in CC(=O)Oc1cnc(C#N)c(Cl)n1 385.3, H-H in hydrogen ([H][H]) 435.4; ΔH 889.7 - 820.7 = 69.0 kJ/mol